## Reaction enthalpies from bond strengths (calculated, gas phase, 298.15 K, bond dissociation enthalpies in kJ/mol, machine-learned potential, ±2 kJ/mol)

C#Cc1cc(C(C)(C)C)n[nH]1 + Br -> CC(C)(C)Br + C#Cc1ccn[nH]1: ΔH 20 kJ/mol
  broken: C-C in C#Cc1cc(C(C)(C)C)n[nH]1 444, Br-H in Br 365
  formed: C-Br in CC(C)(C)Br 297, C-H in C#Cc1ccn[nH]1 492

CCCC=NCBr + Br -> BrCC=NCBr + CC: ΔH 24 kJ/mol
  broken: C-C in CCCC=NCBr 324, Br-H in Br 365
  formed: C-Br in BrCC=NCBr 242, C-H in CC 423

O=c1ccn(-c2ccc(Cl)cc2)cc1 + CCl -> Cc1ccc(Cl)cc1 + O=c1ccn(Cl)cc1: ΔH 112 kJ/mol
  broken: C-N in O=c1ccn(-c2ccc(Cl)cc2)cc1 376, C-Cl in CCl 350
  formed: C-C in Cc1ccc(Cl)cc1 435, N-Cl in O=c1ccn(Cl)cc1 179

CN=C(C)c1ccc(C#N)cc1 + Br -> CN=C(C)Br + N#Cc1ccccc1: ΔH 8 kJ/mol
  broken: C-C in CN=C(C)c1ccc(C#N)cc1 422, Br-H in Br 365
  formed: C-Br in CN=C(C)Br 306, C-H in N#Cc1ccccc1 473